# Computed geometry and vibrations of C[S@@](=O)[C@H]1CC[C@@H](C#N)CC1, C8H13NOS (isolated molecules, Å, at the energy minimum)

24
C[S@@](=O)[C@H]1CC[C@@H](C#N)CC1 C8H13NOS
C -2.038 1.888 -1.795
S -1.358 2.005 -0.136
O -2.525 2.022 0.780
C -0.666 0.326 -0.045
C 0.551 0.161 -0.948
C 1.164 -1.226 -0.774
C 1.523 -1.511 0.690
C 2.618 -0.631 1.120
N 3.465 0.085 1.447
C 0.296 -1.316 1.590
C -0.310 0.071 1.417
H -1.240 1.788 -2.527
H -2.724 1.044 -1.832
H -2.579 2.815 -1.965
H -1.475 -0.346 -0.350
H 1.294 0.923 -0.695
H 0.285 0.302 -1.996
H 0.447 -1.987 -1.090
H 2.048 -1.329 -1.403
H 1.885 -2.535 0.781
H 0.567 -1.482 2.632
H -0.438 -2.077 1.316
H 0.408 0.828 1.748
H -1.201 0.180 2.032

Frequencies (harmonic, cm-1): 46, 58, 142, 144, 165, 205, 254, 264, 293, 329, 362, 380, 426, 432, 475, 582, 652, 698, 770, 804, 821, 861, 918, 935, 948, 957, 967, 1030, 1056, 1093, 1100, 1110, 1123, 1174, 1204, 1209, 1272, 1309, 1320, 1328, 1339, 1358, 1372, 1386, 1394, 1404, 1456, 1475, 1487, 1494, 1499, 1508, 2288, 3020, 3032, 3037, 3043, 3044, 3045, 3072, 3096, 3101, 3102, 3114, 3152, 3159
Zero-point energy: 530 kJ/mol
Entropy at 298.15 K (vibrations below 60 cm^-1 counted as 60): 439.9 J/(mol K)
Rotational constants (GHz): 1.896, 0.560, 0.530